# Electron affinities of radicals (calculated, isolated molecules, 298.15 K, ±1.8 kJ/mol)

{"radical": "Cc1cn[nH]c1[NH]", "anion": "Cc1cn[nH]c1[NH-]", "electron_affinity_kj_per_mol": 146}
{"radical": "CC1=C(N)[N]N=C1", "anion": "Cc1cn[n-]c1N", "electron_affinity_kj_per_mol": 205}
{"radical": "COC(=O)c1cc([O])nc(F)n1", "anion": "COC(=O)c1cc([O-])nc(F)n1", "electron_affinity_kj_per_mol": 391}